Conformers (computed, gas phase, atoms numbered as in the SMILES, hydrogens last, from a machine-learned potential, ±0.4 kJ/mol):

CCc1ccccc1[C@H](C)[C@]12CCSC[C@H](/C=N\O)C[C@H]1CCS2

{"conformer": "1", "shape": "C1-C2-C3-C4 -98°; C7-C8-C9-C10 49°; C8-C9-C11-C12 66°; C15-C16-C17-N18 158°; C17-N18-O19-H46 -178°", "delta_e_kj_per_mol": 0.00}
{"conformer": "2", "shape": "C1-C2-C3-C4 -98°; C7-C8-C9-C10 53°; C8-C9-C11-C12 69°; C15-C16-C17-N18 -33°; C17-N18-O19-H46 -171°", "delta_e_kj_per_mol": 7.60}
{"conformer": "3", "shape": "C1-C2-C3-C4 -98°; C7-C8-C9-C10 71°; C8-C9-C11-C12 -34°; C15-C16-C17-N18 -61°; C17-N18-O19-H46 180°", "delta_e_kj_per_mol": 9.20}
{"conformer": "4", "shape": "C1-C2-C3-C4 -93°; C7-C8-C9-C10 73°; C8-C9-C11-C12 -41°; C15-C16-C17-N18 -30°; C17-N18-O19-H46 178°", "delta_e_kj_per_mol": 11.28}
{"conformer": "5", "shape": "C1-C2-C3-C4 78°; C7-C8-C9-C10 -135°; C8-C9-C11-C12 73°; C15-C16-C17-N18 81°; C17-N18-O19-H46 178°", "delta_e_kj_per_mol": 11.49}

ClC[C@H](c1ccccc1)c1ccco1

{"conformer": "1", "shape": "Cl1-C2-C3-C4 -63°; C2-C3-C4-C5 124°; C2-C3-C10-C11 125°", "delta_e_kj_per_mol": 0.00}
{"conformer": "2", "shape": "Cl1-C2-C3-C4 -173°; C2-C3-C4-C5 -69°; C2-C3-C10-C11 -130°", "delta_e_kj_per_mol": 0.57}
{"conformer": "3", "shape": "Cl1-C2-C3-C4 -63°; C2-C3-C4-C5 -71°; C2-C3-C10-C11 -130°", "delta_e_kj_per_mol": 2.65}
{"conformer": "4", "shape": "Cl1-C2-C3-C4 70°; C2-C3-C4-C5 -75°; C2-C3-C10-C11 139°", "delta_e_kj_per_mol": 4.13}
{"conformer": "5", "shape": "Cl1-C2-C3-C4 -173°; C2-C3-C4-C5 125°; C2-C3-C10-C11 67°", "delta_e_kj_per_mol": 9.40}

CN(C)c1ccc(O[C@H]2CCN[C@H](Cl)C2)c2cnccc12

{"conformer": "1", "shape": "C1-N2-C4-C5 -107°; C6-C7-O8-C9 -4°; C7-O8-C9-C10 162°; O8 on C9 equatorial; Cl14 on C13 axial", "delta_e_kj_per_mol": 0.00}
{"conformer": "2", "shape": "C1-N2-C4-C5 -109°; C6-C7-O8-C9 -22°; C7-O8-C9-C10 174°", "delta_e_kj_per_mol": 7.51}
{"conformer": "3", "shape": "C1-N2-C4-C5 -108°; C6-C7-O8-C9 -100°; C7-O8-C9-C10 80°; O8 on C9 equatorial; Cl14 on C13 axial", "delta_e_kj_per_mol": 10.35}
{"conformer": "4", "shape": "C1-N2-C4-C5 112°; C6-C7-O8-C9 4°; C7-O8-C9-C10 79°; O8 on C9 equatorial; Cl14 on C13 axial", "delta_e_kj_per_mol": 18.88}

CN(C)c1ccc(O[C@H]2CCN[C@@H](Cl)C2)c2cnccc12

{"conformer": "1", "shape": "C1-N2-C4-C5 -20°; C6-C7-O8-C9 -6°; C7-O8-C9-C10 163°; O8 on C9 equatorial; Cl14 on C13 equatorial", "delta_e_kj_per_mol": 0.00}
{"conformer": "2", "shape": "C1-N2-C4-C5 107°; C6-C7-O8-C9 1°; C7-O8-C9-C10 79°; O8 on C9 equatorial; Cl14 on C13 equatorial", "delta_e_kj_per_mol": 0.49}
{"conformer": "3", "shape": "C1-N2-C4-C5 -19°; C6-C7-O8-C9 66°; C7-O8-C9-C10 67°; O8 on C9 equatorial; Cl14 on C13 equatorial", "delta_e_kj_per_mol": 5.53}
{"conformer": "4", "shape": "C1-N2-C4-C5 -19°; C6-C7-O8-C9 -103°; C7-O8-C9-C10 73°; O8 on C9 equatorial; Cl14 on C13 equatorial", "delta_e_kj_per_mol": 6.65}
{"conformer": "5", "shape": "C1-N2-C4-C5 -108°; C6-C7-O8-C9 -101°; C7-O8-C9-C10 78°", "delta_e_kj_per_mol": 7.13}